# Geometry (computed, gas phase, Å, at the energy minimum)

## COc1c[nH]c(C(=O)O)n1, C5H6N2O3

16
COc1c[nH]c(C(=O)O)n1
C 0.7553 0.6930 -0.0012
N 0.8468 -0.9769 1.3886
O 1.0519 1.8124 -0.6761
O -1.1328 -3.0236 1.5902
H 0.4875 3.0917 -2.1177
C 0.1017 2.1827 -1.6703
H 0.0075 1.4019 -2.4228
H 1.0971 -1.6438 2.0982
C 1.5342 0.1410 0.9957
O -2.2967 -2.0280 -0.0388
H 2.4690 0.4430 1.4261
H -0.8732 2.3663 -1.2226
C -1.2549 -2.1308 0.7937
H -2.1619 -1.2306 -0.5736
C -0.2704 -1.0513 0.6461
N -0.3612 -0.0471 -0.2157

Rotational constants (GHz): 3.004, 0.875, 0.680

## COc1c[nH]c(C2CC2)n1, C7H10N2O

20
COc1c[nH]c(C2CC2)n1
H -2.1276 -2.6845 -1.9258
C -1.0216 -0.6644 -0.6904
C 0.5756 0.1210 0.4783
N -0.2146 0.4222 -0.5318
C -0.7352 -1.6472 0.2217
H 0.7766 -1.5564 1.7330
H 3.3798 2.1098 0.2670
H 1.7281 3.0186 1.9429
H 2.0112 1.8998 -0.9348
H -3.2806 -1.9508 -0.7831
C -2.7423 -1.8046 -1.7224
C 1.6186 0.9938 1.0312
C 1.3495 2.4777 1.0895
H 0.3884 2.7916 0.7126
H -1.1397 -2.6223 0.4092
H -3.4506 -1.6601 -2.5306
C 2.3282 1.9396 0.0959
N 0.3053 -1.1106 0.9688
O -1.9475 -0.6374 -1.6671
H 2.1984 0.5641 1.8359

Rotational constants (GHz): 3.813, 0.752, 0.663

## COc1c[nH]c(CN)n1, C5H9N3O

18
COc1c[nH]c(CN)n1
H 2.1584 0.6102 -1.5544
H -0.7967 -0.3532 -2.2838
C 1.2502 1.1620 -1.3062
N 0.6613 1.6378 -2.5587
C -0.3302 -0.9999 3.1083
O -1.0735 -1.4857 1.9988
N -0.6447 -0.4435 -1.2950
C 0.2923 0.2486 -0.6195
H -2.1440 -1.8731 -0.6582
H 0.7323 -1.2002 2.9836
H -0.4705 0.0729 3.2300
H 1.5326 1.9482 -0.6029
H -0.7154 -1.5307 3.9723
H -0.0300 2.3516 -2.3691
C -1.3286 -1.2311 -0.3885
H 1.3696 2.0621 -3.1402
N 0.2686 -0.0295 0.6716
C -0.7317 -0.9467 0.8118

Rotational constants (GHz): 4.541, 0.949, 0.803

## COc1c[nH]c(Cc2ccccc2)n1, C11H12N2O

26
COc1c[nH]c(Cc2ccccc2)n1
H 4.0417 2.1054 0.4680
O -2.5945 -2.3059 -2.3220
C 3.1722 1.6946 0.9614
C -3.9198 -1.8148 -2.1700
H 0.0517 0.2436 2.7081
C 1.9309 1.7463 0.3333
C 0.9266 0.6527 2.2195
H -4.5542 -2.5194 -2.6974
N 0.2374 -0.8627 -0.9039
H -0.5975 2.0884 -0.4203
C 2.1633 0.6025 2.8516
C 0.7961 1.2266 0.9547
C -0.7564 -0.0228 -0.5440
H 1.8398 2.2008 -0.6453
H -1.3496 1.3199 0.9633
C -1.6486 -1.5791 -1.6960
H 1.2013 -0.7642 -0.6384
C 3.2906 1.1217 2.2221
H -4.1989 -1.7688 -1.1187
H 2.2473 0.1589 3.8336
H -4.0193 -0.8202 -2.6015
C -0.3146 -1.8856 -1.6528
C -0.5331 1.2276 0.2482
H 0.2580 -2.6984 -2.0542
N -1.9228 -0.4311 -1.0122
H 4.2525 1.0841 2.7130

Rotational constants (GHz): 2.270, 0.309, 0.302

## COc1c[nH]c(OC(C)=O)n1, C6H8N2O3

19
COc1c[nH]c(OC(C)=O)n1
C 0.1255 0.0591 0.2360
C 1.5263 1.2201 -0.9780
H -0.5672 0.1794 -4.7193
H -1.9984 -0.7782 3.4021
H -0.6201 -1.0119 4.5081
H 1.6734 1.0770 1.1820
N -0.3082 -0.1088 -0.9847
H -0.9698 -2.1891 3.2146
N 1.2158 0.8379 0.3206
O 0.8537 0.3014 2.8800
C -0.9757 -1.1376 3.4924
O 0.4664 0.7079 -3.0830
C -0.0934 -0.3693 2.5618
H -1.5729 0.3548 -3.2563
H 2.3594 1.8510 -1.2160
C -0.6249 -0.0052 -3.6520
O -0.5163 -0.5354 1.2840
C 0.5679 0.6181 -1.7450
H -0.5416 -1.0711 -3.4473

Rotational constants (GHz): 3.345, 0.577, 0.495